## Electron affinities of radicals (calculated, gas phase, 298.15 K, machine-learned potential, ±2 kJ/mol)

radical,anion,electron affinity (kJ/mol)
[CH2]C(=O)OC1CCCC1OC,[CH2-]C(=O)OC1CCCC1OC,179
CN(C)c1cc2ccc([O])cc2o1,CN(C)c1cc2ccc([O-])cc2o1,186
[O]CCCO[SiH2]c1cccs1,[O-]CCCO[SiH2]c1cccs1,199
[C]#Cc1cccc(CCCl)c1,[C-]#Cc1cccc(CCCl)c1,322
[O]C(=O)c1ncccc1F,O=C([O-])c1ncccc1F,359